**Computed conformers (gas phase, atoms numbered as in the SMILES, hydrogens last, machine-learned potential, ±0.4 kJ/mol)**

Cc1nnc2c(NN)cccc2c1/C=N\O:

conformer: shape | relative energy (kJ/mol)
1: C5-C6-N7-N8 162°; C6-N7-N8-H21 -40°; C12-C13-C14-N15 120°; C14-N15-O16-H27 -179° | 0.00
2: C5-C6-N7-N8 162°; C6-N7-N8-H21 142°; C12-C13-C14-N15 122°; C14-N15-O16-H27 -178° | 1.00
3: C5-C6-N7-N8 -162°; C6-N7-N8-H21 -78°; C12-C13-C14-N15 -67°; C14-N15-O16-H27 -179° | 1.86
4: C5-C6-N7-N8 -161°; C6-N7-N8-H21 98°; C12-C13-C14-N15 65°; C14-N15-O16-H27 179° | 3.26

O=CCS[C@@H](/C(F)=C\O)c1nnns1:

1: O1-C2-C3-S4 -94°; C2-C3-S4-C5 69°; C3-S4-C5-C6 64°; S4-C5-C6-F7 71°; C6-C8-O9-H20 23°; hydrogen bond O9-H···O1 1.83 Å | 0.00
2: O1-C2-C3-S4 -94°; C2-C3-S4-C5 71°; C3-S4-C5-C6 62°; S4-C5-C6-F7 71°; C6-C8-O9-H20 26°; hydrogen bond O9-H···O1 1.80 Å | 3.07
3: O1-C2-C3-S4 8°; C2-C3-S4-C5 -68°; C3-S4-C5-C6 152°; S4-C5-C6-F7 93°; C6-C8-O9-H20 16°; hydrogen bond O9-H···O1 1.97 Å | 4.26

CNC(=O)NCC(N)=O:

1: C1-N2-C3-O4 -9°; N2-C3-N5-C6 175°; C3-N5-C6-C7 -80°; N5-C6-C7-N8 71°; C6-C7-N8-H17 -174°; hydrogen bond N8-H···O4 2.02 Å | 0.00
2: C1-N2-C3-O4 168°; N2-C3-N5-C6 -174°; C3-N5-C6-C7 79°; N5-C6-C7-N8 -70°; C6-C7-N8-H17 174°; hydrogen bond N8-H···O4 2.01 Å | 2.57
3: C1-N2-C3-O4 -12°; N2-C3-N5-C6 173°; C3-N5-C6-C7 85°; N5-C6-C7-N8 -67°; C6-C7-N8-H17 175°; hydrogen bond N8-H···O4 2.01 Å | 2.77
4: C1-N2-C3-O4 12°; N2-C3-N5-C6 -168°; C3-N5-C6-C7 155°; N5-C6-C7-N8 172°; C6-C7-N8-H17 174° | 5.18

C=C[C@@H](N/C=C/c1ccc(Cl)cc1)C1CCC1:

1: C1-C2-C3-N4 126°; C2-C3-N4-C5 -67°; C3-N4-C5-C6 -149°; C5-C6-C7-C8 -167°; C2-C3-C14-C15 68° | 0.00
2: C1-C2-C3-N4 -2°; C2-C3-N4-C5 -72°; C3-N4-C5-C6 158°; C5-C6-C7-C8 -168°; C2-C3-C14-C15 64° | 2.16
3: C1-C2-C3-N4 9°; C2-C3-N4-C5 -164°; C3-N4-C5-C6 -149°; C5-C6-C7-C8 173°; C2-C3-C14-C15 167° | 3.38
4: C1-C2-C3-N4 -126°; C2-C3-N4-C5 66°; C3-N4-C5-C6 144°; C5-C6-C7-C8 -15°; C2-C3-C14-C15 73° | 3.97
5: C1-C2-C3-N4 135°; C2-C3-N4-C5 -79°; C3-N4-C5-C6 12°; C5-C6-C7-C8 161°; C2-C3-C14-C15 -176° | 5.10

C=C[C@@H](N/C=C\c1ccc(Cl)cc1)C1CCC1:

1: C1-C2-C3-N4 121°; C2-C3-N4-C5 -65°; C3-N4-C5-C6 155°; C5-C6-C7-C8 33°; C2-C3-C14-C15 64° | 0.00
2: C1-C2-C3-N4 7°; C2-C3-N4-C5 -159°; C3-N4-C5-C6 -150°; C5-C6-C7-C8 145°; C2-C3-C14-C15 63° | 0.65
3: C1-C2-C3-N4 125°; C2-C3-N4-C5 -66°; C3-N4-C5-C6 -152°; C5-C6-C7-C8 41°; C2-C3-C14-C15 172° | 1.96
4: C1-C2-C3-N4 1°; C2-C3-N4-C5 69°; C3-N4-C5-C6 -157°; C5-C6-C7-C8 -34°; C2-C3-C14-C15 68° | 3.81
5: C1-C2-C3-N4 8°; C2-C3-N4-C5 -154°; C3-N4-C5-C6 -150°; C5-C6-C7-C8 -141°; C2-C3-C14-C15 65° | 3.96

CC(C)[C@@H](Cl)Cc1ccncc1:

1: C1-C2-C4-Cl5 64°; C2-C4-C6-C7 62°; C4-C6-C7-C8 71° | 0.00
2: C1-C2-C4-Cl5 62°; C2-C4-C6-C7 167°; C4-C6-C7-C8 100° | 1.52
3: C1-C2-C4-Cl5 -70°; C2-C4-C6-C7 167°; C4-C6-C7-C8 98° | 3.18
4: C1-C2-C4-Cl5 175°; C2-C4-C6-C7 -57°; C4-C6-C7-C8 96° | 5.77
5: C1-C2-C4-Cl5 161°; C2-C4-C6-C7 68°; C4-C6-C7-C8 62° | 7.65